Geometry of N#CCC(=O)[C@@H](O)CN, C5H8N2O2, calculated (isolated molecules, Å, at the energy minimum)

17
N#CCC(=O)[C@@H](O)CN
H 2.09 0.88 -0.65
H -0.98 0.88 -2.20
O -2.15 0.06 -0.78
H -2.08 -1.44 1.22
H 1.20 2.19 1.24
H -0.80 -0.35 1.77
N 0.56 1.73 0.61
H 0.62 -0.99 -1.37
C -1.10 -0.33 -0.31
H 0.29 2.42 -0.09
C -1.08 -1.08 1.01
C -0.13 -2.19 1.03
N 0.63 -3.06 1.02
O -0.02 0.83 -2.09
C 0.21 -0.03 -1.02
H 1.52 -0.12 0.69
C 1.21 0.61 -0.06

Rotational constants (GHz): 2.195, 1.249, 1.061